## Bonds broken and formed, computed (isolated molecules, 298.15 K, bond dissociation enthalpies in kJ/mol, machine-learned potential, ±2 kJ/mol)

c1ccc(Cc2ncco2)cc1 + hydrogen ([H][H]) → toluene (Cc1ccccc1) + c1cocn1; broken C-C in c1ccc(Cc2ncco2)cc1 419.3, H-H in hydrogen ([H][H]) 435.4; formed C-H in toluene (Cc1ccccc1) 374.7, C-H in c1cocn1 498.5; ΔH 854.7 - 873.2 = -18.5 kJ/mol